Geometry and vibrations of S[C@@H]1CCC[C@@H]1Cl, C5H9ClS (computed, gas phase, Å, at the energy minimum):

16
C5H9ClS
S 1.0625 -2.5481 0.1611
C 0.0030 -1.0975 0.0294
C 0.2098 -0.2093 -1.2027
C -0.4226 1.1510 -0.8272
C -0.8434 1.0245 0.6516
C 0.0049 -0.1131 1.1965
Cl 1.6681 0.4830 1.5291
H 2.2122 -1.8704 0.2618
H -1.0064 -1.5185 0.0071
H 1.2767 -0.1003 -1.3895
H -0.2331 -0.6605 -2.0873
H 0.3043 1.9512 -0.9462
H -1.2775 1.3916 -1.4553
H -0.7227 1.9441 1.2179
H -1.8891 0.7180 0.7262
H -0.3467 -0.5458 2.1273

Harmonic vibrations (cm^-1): 100, 138, 183, 239, 280, 335, 414, 530, 635, 726, 761, 824, 870, 902, 950, 966, 982, 1028, 1059, 1132, 1158, 1211, 1241, 1267, 1282, 1299, 1313, 1330, 1342, 1357, 1488, 1494, 1517, 2702, 3037, 3047, 3072, 3080, 3113, 3126, 3135, 3137
Zero-point energy: 82.6 kcal/mol
Entropy at 298.15 K (vibrations below 60 cm^-1 counted as 60): 361.2 J/(mol K)
Rotational constants (GHz): 2.297, 1.586, 1.135